## Bond lengths and angles, computed (isolated molecules, atoms numbered as in the SMILES, hydrogens last)

### O=C(N[C@@H]1CC[C@@H]1CCC[C@@H]1CCCCSCC1)[C@@H]1CCCCS1

{"bond": "O1=C2", "length_angstrom": 1.220}
{"bond": "C2-N3", "length_angstrom": 1.354}
{"bond": "N3-C4", "length_angstrom": 1.445}
{"bond": "C4-C5", "length_angstrom": 1.547}
{"bond": "C5-C6", "length_angstrom": 1.543}
{"bond": "C6-C7", "length_angstrom": 1.547}
{"bond": "C7-C8", "length_angstrom": 1.523}
{"bond": "C8-C9", "length_angstrom": 1.538}
{"bond": "C9-C10", "length_angstrom": 1.527}
{"bond": "C10-C11", "length_angstrom": 1.527}
{"bond": "C11-C12", "length_angstrom": 1.529}
{"bond": "C12-C13", "length_angstrom": 1.534}
{"bond": "C13-C14", "length_angstrom": 1.524}
{"bond": "C14-C15", "length_angstrom": 1.529}
{"bond": "C15-S16", "length_angstrom": 1.812}
{"bond": "S16-C17", "length_angstrom": 1.820}
{"bond": "C17-C18", "length_angstrom": 1.532}
{"bond": "C2-C19", "length_angstrom": 1.528}
{"bond": "C19-C20", "length_angstrom": 1.520}
{"bond": "C20-C21", "length_angstrom": 1.525}
{"bond": "C21-C22", "length_angstrom": 1.525}
{"bond": "C22-C23", "length_angstrom": 1.520}
{"bond": "C23-S24", "length_angstrom": 1.808}
{"bond": "C7-C4", "length_angstrom": 1.563}
{"bond": "C18-C11", "length_angstrom": 1.535}
{"bond": "S24-C19", "length_angstrom": 1.822}

{"angle": "O1-C2-N3", "value_degrees": 123.6}
{"angle": "O1-C2-C19", "value_degrees": 121.6}
{"angle": "N3-C2-C19", "value_degrees": 114.8}
{"angle": "C2-N3-C4", "value_degrees": 122.8}
{"angle": "N3-C4-C5", "value_degrees": 112.7}
{"angle": "N3-C4-C7", "value_degrees": 113.4}
{"angle": "C5-C4-C7", "value_degrees": 87.8}
{"angle": "C4-C5-C6", "value_degrees": 88.5}
{"angle": "C5-C6-C7", "value_degrees": 88.5}
{"angle": "C6-C7-C8", "value_degrees": 118.3}
{"angle": "C6-C7-C4", "value_degrees": 87.8}
{"angle": "C8-C7-C4", "value_degrees": 124.0}
{"angle": "C7-C8-C9", "value_degrees": 116.7}
{"angle": "C8-C9-C10", "value_degrees": 116.0}

### C=CC[C@@H]1CC[C@H]1C#CC

{"bond": "C1=C2", "length_angstrom": 1.332}
{"bond": "C2-C3", "length_angstrom": 1.496}
{"bond": "C3-C4", "length_angstrom": 1.517}
{"bond": "C4-C5", "length_angstrom": 1.543}
{"bond": "C5-C6", "length_angstrom": 1.543}
{"bond": "C6-C7", "length_angstrom": 1.550}
{"bond": "C7-C8", "length_angstrom": 1.453}
{"bond": "C8#C9", "length_angstrom": 1.208}
{"bond": "C9-C10", "length_angstrom": 1.460}
{"bond": "C7-C4", "length_angstrom": 1.553}

{"angle": "C1-C2-C3", "value_degrees": 124.5}
{"angle": "C2-C3-C4", "value_degrees": 111.7}
{"angle": "C3-C4-C5", "value_degrees": 119.2}
{"angle": "C3-C4-C7", "value_degrees": 118.4}
{"angle": "C5-C4-C7", "value_degrees": 88.1}
{"angle": "C4-C5-C6", "value_degrees": 88.3}
{"angle": "C5-C6-C7", "value_degrees": 88.2}
{"angle": "C6-C7-C8", "value_degrees": 119.4}
{"angle": "C6-C7-C4", "value_degrees": 87.7}
{"angle": "C8-C7-C4", "value_degrees": 118.9}
{"angle": "C7-C8-C9", "value_degrees": 178.1}
{"angle": "C8-C9-C10", "value_degrees": 179.7}

### ON1CC[C@@H](F)C1

{"bond": "O1-N2", "length_angstrom": 1.453}
{"bond": "N2-C3", "length_angstrom": 1.469}
{"bond": "C3-C4", "length_angstrom": 1.528}
{"bond": "C4-C5", "length_angstrom": 1.521}
{"bond": "C5-F6", "length_angstrom": 1.398}
{"bond": "C5-C7", "length_angstrom": 1.538}
{"bond": "C7-N2", "length_angstrom": 1.470}

{"angle": "O1-N2-C3", "value_degrees": 104.8}
{"angle": "O1-N2-C7", "value_degrees": 105.6}
{"angle": "C3-N2-C7", "value_degrees": 103.3}
{"angle": "N2-C3-C4", "value_degrees": 105.0}
{"angle": "C3-C4-C5", "value_degrees": 102.6}
{"angle": "C4-C5-F6", "value_degrees": 109.6}
{"angle": "C4-C5-C7", "value_degrees": 104.6}
{"angle": "F6-C5-C7", "value_degrees": 108.5}
{"angle": "C5-C7-N2", "value_degrees": 108.0}

### CC(=O)[C@@H]1C[C@H]2CSCS[C@@]23[C@H](C#N)CO[C@@H]3C1

{"bond": "C1-C2", "length_angstrom": 1.508}
{"bond": "C2=O3", "length_angstrom": 1.211}
{"bond": "C2-C4", "length_angstrom": 1.523}
{"bond": "C4-C5", "length_angstrom": 1.548}
{"bond": "C5-C6", "length_angstrom": 1.528}
{"bond": "C6-C7", "length_angstrom": 1.519}
{"bond": "C7-S8", "length_angstrom": 1.814}
{"bond": "S8-C9", "length_angstrom": 1.806}
{"bond": "C9-S10", "length_angstrom": 1.820}
{"bond": "S10-C11", "length_angstrom": 1.832}
{"bond": "C11-C12", "length_angstrom": 1.545}
{"bond": "C12-C13", "length_angstrom": 1.457}
{"bond": "C13#N14", "length_angstrom": 1.157}
{"bond": "C12-C15", "length_angstrom": 1.570}
{"bond": "C15-O16", "length_angstrom": 1.435}
{"bond": "O16-C17", "length_angstrom": 1.410}
{"bond": "C17-C18", "length_angstrom": 1.501}
{"bond": "C18-C4", "length_angstrom": 1.567}
{"bond": "C11-C6", "length_angstrom": 1.533}
{"bond": "C17-C11", "length_angstrom": 1.530}

{"angle": "C1-C2-O3", "value_degrees": 121.6}
{"angle": "C1-C2-C4", "value_degrees": 116.4}
{"angle": "O3-C2-C4", "value_degrees": 122.0}
{"angle": "C2-C4-C5", "value_degrees": 111.5}
{"angle": "C2-C4-C18", "value_degrees": 109.1}
{"angle": "C5-C4-C18", "value_degrees": 113.4}
{"angle": "C4-C5-C6", "value_degrees": 109.0}
{"angle": "C5-C6-C7", "value_degrees": 118.2}
{"angle": "C5-C6-C11", "value_degrees": 110.9}
{"angle": "C7-C6-C11", "value_degrees": 113.3}
{"angle": "C6-C7-S8", "value_degrees": 109.3}
{"angle": "C7-S8-C9", "value_degrees": 101.3}
{"angle": "S8-C9-S10", "value_degrees": 119.0}
{"angle": "C9-S10-C11", "value_degrees": 99.5}